**Calculated vibrations of O=C(O[C@@H]1CCCCN1)N1CC[C@H]2CCCCC[C@H]2C1, C16H28N2O2 (isolated molecules, harmonic)**

Frequencies (harmonic, cm-1): 19, 29, 59, 65, 94, 106, 119, 149, 159, 207, 231, 250, 264, 275, 290, 306, 330, 334, 366, 400, 423, 439, 495, 505, 513, 526, 546, 596, 634, 651, 663, 730, 736, 776, 788, 793, 820, 835, 842, 854, 860, 880, 884, 906, 932, 945, 964, 971, 988, 995, 1004, 1026, 1045, 1047, 1071, 1078, 1087, 1099, 1110, 1118, 1126, 1157, 1166, 1186, 1192, 1203, 1213, 1228, 1231, 1242, 1257, 1279, 1290, 1298, 1304, 1308, 1315, 1319, 1333, 1352, 1356, 1362, 1368, 1374, 1381, 1384, 1387, 1391, 1394, 1395, 1402, 1407, 1415, 1420, 1427, 1475, 1481, 1485, 1487, 1488, 1490, 1492, 1495, 1500, 1506, 1508, 1514, 1516, 1521, 1737, 2980, 3001, 3002, 3016, 3020, 3023, 3025, 3028, 3031, 3033, 3044, 3044, 3052, 3056, 3059, 3064, 3070, 3076, 3081, 3084, 3089, 3094, 3101, 3112, 3119, 3135, 3153, 3606
Zero-point energy: 11.901 eV
Entropy at 298.15 K (vibrations below 60 cm^-1 counted as 60): 574.1 J/(mol K)
Rotational constants (GHz): 0.540, 0.235, 0.216